## Computed bond strengths (isolated molecules, 298.15 K, machine-learned potential, ±2 kJ/mol)

### CC(=N)OCc1cccs1

| bond | radicals formed | bond dissociation enthalpy (kJ/mol) |
| --- | --- | --- |
| C-H | CC(=N)OCc1cc[c]s1 + [H] (hydrogen atom) | 491.4 |
| C-H | CC(=N)OCc1[c]ccs1 + [H] (hydrogen atom) | 484.3 |
| C-H | CC(=N)OCc1c[c]cs1 + [H] (hydrogen atom) | 482.4 |
| C-C | [CH2]OC(C)=N + [c]1cccs1 | 445.0 |
| C-O | C[C]=N + [O]Cc1cccs1 | 413.5 |
| N-H | CC(=[N])OCc1cccs1 + [H] (hydrogen atom) | 410.6 |
| C-H | [CH2]C(=N)OCc1cccs1 + [H] (hydrogen atom) | 403.0 |
| C-C | [CH3] (methyl radical) + N=[C]OCc1cccs1 | 397.6 |
| C-H | CC(=N)O[CH]c1cccs1 + [H] (hydrogen atom) | 354.8 |
| C-O | CC(=N)[O] + [CH2]c1cccs1 | 268.9 |

### CC(=O)CCC(=N)OCOC(F)(F)F

| bond | radicals formed | bond dissociation enthalpy (kJ/mol) |
| --- | --- | --- |
| C-F | CC(=O)CCC(=N)OCO[C](F)F + [F] (fluorine atom) | 536.0 |
| C-H | CC(=O)CCC(=N)O[CH]OC(F)(F)F + [H] (hydrogen atom) | 426.8 |
| C-O | CC(=O)CCC(=N)OC[O] + F[C](F)F | 425.3 |
| C-O | [CH2]OC(=N)CCC(C)=O + [O]C(F)(F)F | 420.3 |
| N-H | CC(=O)CCC(=[N])OCOC(F)(F)F + [H] (hydrogen atom) | 418.3 |
| C-C | [CH2]CC(C)=O + N=[C]OCOC(F)(F)F | 409.3 |
| C-H | [CH2]C(=O)CCC(=N)OCOC(F)(F)F + [H] (hydrogen atom) | 404.2 |
| C-O | CC(=O)CC[C]=N + [O]COC(F)(F)F | 402.2 |
| C-H | CC(=O)C[CH]C(=N)OCOC(F)(F)F + [H] (hydrogen atom) | 390.9 |
| C-H | CC(=O)[CH]CC(=N)OCOC(F)(F)F + [H] (hydrogen atom) | 390.5 |
| C-C | [CH3] (methyl radical) + N=C(CC[C]=O)OCOC(F)(F)F | 362.0 |
| C-C | C[C]=O (acetyl radical) + [CH2]CC(=N)OCOC(F)(F)F | 361.1 |
| C-O | CC(=O)CCC(=N)[O] + [CH2]OC(F)(F)F | 341.7 |
| C-C | [CH2]C(C)=O + [CH2]C(=N)OCOC(F)(F)F | 336.2 |

### CC(=O)CCC(=N)OCc1cccs1

| bond | radicals formed | bond dissociation enthalpy (kJ/mol) |
| --- | --- | --- |
| C-H | CC(=O)CCC(=N)OCc1[c]ccs1 + [H] (hydrogen atom) | 483.5 |
| C-H | CC(=O)CCC(=N)OCc1cc[c]s1 + [H] (hydrogen atom) | 483.3 |
| C-H | CC(=O)CCC(=N)OCc1c[c]cs1 + [H] (hydrogen atom) | 483.2 |
| C-C | [CH2]OC(=N)CCC(C)=O + [c]1cccs1 | 444.8 |
| N-H | CC(=O)CCC(=[N])OCc1cccs1 + [H] (hydrogen atom) | 411.8 |
| C-O | CC(=O)CC[C]=N + [O]Cc1cccs1 | 411.2 |
| C-H | [CH2]C(=O)CCC(=N)OCc1cccs1 + [H] (hydrogen atom) | 403.4 |
| C-C | [CH2]CC(C)=O + N=[C]OCc1cccs1 | 395.0 |
| C-H | CC(=O)C[CH]C(=N)OCc1cccs1 + [H] (hydrogen atom) | 388.1 |
| C-H | CC(=O)[CH]CC(=N)OCc1cccs1 + [H] (hydrogen atom) | 386.8 |
| C-C | C[C]=O (acetyl radical) + [CH2]CC(=N)OCc1cccs1 | 354.8 |
| C-C | [CH3] (methyl radical) + N=C(CC[C]=O)OCc1cccs1 | 354.7 |
| C-H | CC(=O)CCC(=N)O[CH]c1cccs1 + [H] (hydrogen atom) | 353.8 |
| C-C | [CH2]C(C)=O + [CH2]C(=N)OCc1cccs1 | 328.9 |
| C-O | CC(=O)CCC(=N)[O] + [CH2]c1cccs1 | 262.4 |

### CC(=O)CCOC(=N)CC(=O)O

| bond | radicals formed | bond dissociation enthalpy (kJ/mol) |
| --- | --- | --- |
| O-H | CC(=O)CCOC(=N)CC([O])=O + [H] (hydrogen atom) | 463.1 |
| C-O | CC(=O)CCOC(=N)C[C]=O + [OH] (hydroxyl radical) | 459.1 |
| C-O | CC(=O)CC[O] + N=[C]CC(=O)O | 415.0 |
| N-H | CC(=O)CCOC(=[N])CC(=O)O + [H] (hydrogen atom) | 414.6 |
| C-H | CC(=O)C[CH]OC(=N)CC(=O)O + [H] (hydrogen atom) | 410.3 |
| C-H | [CH2]C(=O)CCOC(=N)CC(=O)O + [H] (hydrogen atom) | 403.3 |
| C-H | CC(=O)[CH]COC(=N)CC(=O)O + [H] (hydrogen atom) | 392.6 |
| C-H | CC(=O)CCOC(=N)[CH]C(=O)O + [H] (hydrogen atom) | 380.5 |
| C-C | CC(=O)CCO[C]=N + [CH2]C(=O)O | 373.4 |
| C-C | [CH2]C(=N)OCCC(C)=O + O=[C]O | 357.3 |
| C-C | [CH3] (methyl radical) + N=C(CC(=O)O)OCC[C]=O | 354.9 |
| C-C | C[C]=O (acetyl radical) + [CH2]COC(=N)CC(=O)O | 353.6 |
| C-C | [CH2]C(C)=O + [CH2]OC(=N)CC(=O)O | 349.7 |
| C-O | [CH2]CC(C)=O + N=C([O])CC(=O)O | 338.5 |

### CC(=O)COC(=N)CCN

| bond | radicals formed | bond dissociation enthalpy (kJ/mol) |
| --- | --- | --- |
| N-H | CC(=O)COC(=N)CC[NH] + [H] (hydrogen atom) | 422.8 |
| N-H | CC(=O)COC(=[N])CCN + [H] (hydrogen atom) | 415.6 |
| C-O | CC(=O)C[O] + N=[C]CCN | 412.7 |
| C-C | CC(=O)CO[C]=N + [CH2]CN | 410.9 |
| C-H | [CH2]C(=O)COC(=N)CCN + [H] (hydrogen atom) | 405.6 |
| C-H | CC(=O)COC(=N)[CH]CN + [H] (hydrogen atom) | 393.4 |
| C-H | CC(=O)COC(=N)C[CH]N + [H] (hydrogen atom) | 390.6 |
| C-H | CC(=O)[CH]OC(=N)CCN + [H] (hydrogen atom) | 380.1 |
| C-N | [CH2]CC(=N)OCC(C)=O + [NH2] (amino radical) | 369.8 |
| C-C | [CH3] (methyl radical) + N=C(CCN)OC[C]=O | 360.2 |
| C-C | C[C]=O (acetyl radical) + [CH2]OC(=N)CCN | 349.6 |
| C-C | [CH2]C(=N)OCC(C)=O + [CH2]N | 330.4 |
| C-O | [CH2]C(C)=O + N=C([O])CCN | 315.0 |

### CC(=O)NCC(=N)OCC1CO1

| bond | radicals formed | bond dissociation enthalpy (kJ/mol) |
| --- | --- | --- |
| N-H | CC(=O)[N]CC(=N)OCC1CO1 + [H] (hydrogen atom) | 456.5 |
| C-H | CC(=O)NCC(=N)OCC1[CH]O1 + [H] (hydrogen atom) | 435.1 |
| C-H | CC(=O)NCC(=N)OC[C]1CO1 + [H] (hydrogen atom) | 432.4 |
| N-H | CC(=O)NCC(=[N])OCC1CO1 + [H] (hydrogen atom) | 418.8 |
| C-H | [CH2]C(=O)NCC(=N)OCC1CO1 + [H] (hydrogen atom) | 414.6 |
| C-O | CC(=O)NC[C]=N + [O]CC1CO1 | 412.6 |
| C-H | CC(=O)NCC(=N)O[CH]C1CO1 + [H] (hydrogen atom) | 400.9 |
| C-N | C[C]=O (acetyl radical) + [NH]CC(=N)OCC1CO1 | 400.1 |
| C-C | [CH2]OC(=N)CNC(C)=O + [CH]1CO1 | 398.0 |
| C-N | CC([NH])=O + [CH2]C(=N)OCC1CO1 | 374.0 |
| C-C | [CH3] (methyl radical) + N=C(CN[C]=O)OCC1CO1 | 371.5 |
| C-C | [CH2]NC(C)=O + N=[C]OCC1CO1 | 368.8 |
| C-H | CC(=O)N[CH]C(=N)OCC1CO1 + [H] (hydrogen atom) | 351.0 |
| C-O | CC(=O)NCC(=N)[O] + [CH2]C1CO1 | 323.0 |